## Computed enthalpies of homolysis (isolated molecules, 298.15 K, some bonds left out, ±2 kJ/mol)

### C#CC1CCN(Cl)CC1

bond: radicals formed | enthalpy of homolysis (kJ/mol)
Cl-N: C#CC1CC[N]CC1 + [Cl] | 248.2
C-H: C#C[C]1CCN(Cl)CC1 + [H] | 366.9
C-H: C#CC1C[CH]N(Cl)CC1 + [H] | 399.1
C-H: C#CC1[CH]CN(Cl)CC1 + [H] | 424.2
C-C: [C]#C + ClN1CC[CH]CC1 | 520.3
C-H: [C]#CC1CCN(Cl)CC1 + [H] | 557.6

### CC(=O)NCC(=O)OCCF

C-H: CC(=O)N[CH]C(=O)OCCF + [H] | 351.0
C-C: [CH2]NC(C)=O + O=[C]OCCF | 367.5
C-C: [CH3] + O=[C]NCC(=O)OCCF | 373.4
C-C: [CH2]OC(=O)CNC(C)=O + [CH2]F | 380.4
C-O: CC(=O)NCC([O])=O + [CH2]CF | 380.8
C-N: CC([NH])=O + [CH2]C(=O)OCCF | 384.9
C-N: C[C]=O + [NH]CC(=O)OCCF | 404.4
C-H: [CH2]C(=O)NCC(=O)OCCF + [H] | 412.4
C-H: CC(=O)NCC(=O)O[CH]CF + [H] | 413.6
C-H: CC(=O)NCC(=O)OC[CH]F + [H] | 415.8
C-O: CC(=O)NC[C]=O + [O]CCF | 425.9
N-H: CC(=O)[N]CC(=O)OCCF + [H] | 454.5
C-F: [CH2]COC(=O)CNC(C)=O + [F] | 469.7

### CN(C)CC(=O)CS

C-S: [CH2]C(=O)CN(C)C + [SH] | 285.4
C-N: C[N]C + [CH2]C(=O)CS | 307.5
C-C: [CH2]N(C)C + O=[C]CS | 316.9
C-C: CN(C)C[C]=O + [CH2]S | 318.3
C-H: CN(C)[CH]C(=O)CS + [H] | 324.6
C-N: [CH3] + C[N]CC(=O)CS | 329.3
C-H: CN(C)CC(=O)[CH]S + [H] | 339.0
S-H: CN(C)CC(=O)C[S] + [H] | 354.3
C-H: [CH2]N(C)CC(=O)CS + [H] | 392.6

### O=C(CF)Oc1ccccc1

C-O: O=[C]CF + [O]c1ccccc1 | 316.2
C-H: O=C([CH]F)Oc1ccccc1 + [H] | 391.7
C-O: [O]C(=O)CF + [c]1ccccc1 | 426.9
C-F: [CH2]C(=O)Oc1ccccc1 + [F] | 435.6
C-H: O=C(CF)Oc1c[c]ccc1 + [H] | 473.2
C-H: O=C(CF)Oc1cc[c]cc1 + [H] | 474.9
C-H: O=C(CF)Oc1[c]cccc1 + [H] | 476.6

### O=C(O)C1CC(F)CO1

C-H: O=C(O)[C]1CC(F)CO1 + [H] | 355.6
C-C: O=[C]O + FC1C[CH]OC1 | 362.8
C-H: O=C(O)C1CC(F)[CH]O1 + [H] | 396.7
C-H: O=C(O)C1[CH]C(F)CO1 + [H] | 419.5
C-H: O=C(O)C1C[C](F)CO1 + [H] | 427.1
C-O: O=[C]C1CC(F)CO1 + [OH] | 458.4
O-H: [O]C(=O)C1CC(F)CO1 + [H] | 464.9
C-F: O=C(O)C1C[CH]CO1 + [F] | 472.3

### O=C(O)COC(=O)CCl

C-Cl: [CH2]C(=O)OCC(=O)O + [Cl] | 319.0
C-O: [CH2]C(=O)O + [O]C(=O)CCl | 349.4
C-C: O=[C]OCC(=O)O + [CH2]Cl | 373.8
C-C: O=[C]O + [CH2]OC(=O)CCl | 377.0
C-H: O=C(O)COC(=O)[CH]Cl + [H] | 384.0
C-H: O=C(O)[CH]OC(=O)CCl + [H] | 392.1
C-O: [O]CC(=O)O + O=[C]CCl | 415.3
C-O: O=[C]COC(=O)CCl + [OH] | 459.4
O-H: [O]C(=O)COC(=O)CCl + [H] | 468.7